Enthalpies of isomers (computed, isolated molecules, 298.15 K):

C12H11NO2 (±3 kJ/mol):

isomer: ΔH relative to the lowest isomer listed (kJ/mol)
Cc1ccc(-c2ccc(C(N)=O)o2)cc1: 0
CC(=O)c1ccc(-c2ccc(N)cc2)o1: 51
Nc1ccc(-c2ccc([C@H]3CO3)o2)cc1: 188

C4H10BNO2 (±0.8 kJ/mol):

C/C(=C/CN)B(O)O: 0
C/C(=C\CN)B(O)O: 21

C11H15ClNP (±3 kJ/mol):

CP(C)[C@]1(C)Cc2cncc(Cl)c2C1: 0
C/N=C(\CP(C)C)c1ccc(Cl)cc1: 51